**Tautomers (calculated, isolated molecules, 298.15 K, ±1.5 kJ/mol)**

{"tautomer_a": "CCCC(C)CC=O", "tautomer_b": "CCCC(C)C=CO", "delta_h_a_to_b_kj_per_mol": 34, "delta_g_a_to_b_kj_per_mol": 34, "b_at_equilibrium": "<1"}